# Calculated bonds broken and formed (gas phase, 298.15 K, bond dissociation enthalpies in kJ/mol, machine-learned potential, ±2 kJ/mol)

CCC1CCCN1 + BrBr → CCBr + BrC1CCCN1
Broken: C-C in CCC1CCCN1 339.6, Br-Br in BrBr 192.5
Formed: C-Br in CCBr 296.5, C-Br in BrC1CCCN1 290.7
ΔH = 532.1 - 587.2 = -55.1 kJ/mol